A relaxed molecule, calculated positions (Å). Atoms in no particular order

| atom | x (Å) | y (Å) | z (Å) |
| --- | --- | --- | --- |
| H1 | 1.39 | 1.34 | -2.20 |
| C2 | -0.10 | -0.98 | -1.31 |
| N3 | 0.92 | 1.40 | -5.32 |
| O4 | 1.45 | 0.32 | 2.30 |
| H5 | 0.40 | -1.15 | -3.32 |
| C6 | -0.97 | -0.10 | 2.38 |
| H7 | -0.32 | 1.60 | -2.43 |
| C8 | 0.75 | 1.23 | -4.19 |
| H9 | 0.60 | -1.02 | 3.53 |
| C10 | 0.35 | -0.04 | 3.13 |
| H11 | 0.27 | 0.65 | 3.97 |
| H12 | -1.29 | 0.91 | 2.12 |
| C13 | 0.27 | -0.47 | -2.49 |
| C14 | -0.32 | -0.17 | -0.08 |
| H15 | -1.86 | -1.29 | 0.80 |
| H16 | -0.26 | -2.05 | -1.23 |
| C17 | 0.52 | 0.99 | -2.77 |
| O18 | -0.09 | 1.02 | -0.06 |
| H19 | 1.17 | 1.05 | 1.75 |
| H20 | -1.72 | -0.52 | 3.04 |
| C21 | -0.88 | -0.92 | 1.11 |
| H22 | -0.26 | -1.82 | 1.26 |

SMILES: N#CC/C=C\C(=O)CCCO